## Computed tautomers (isolated molecules, 298.15 K, ±1.5 to 4 kJ/mol)

| tautomer A | tautomer B | ΔH (A to B) (kJ/mol) | ΔG (A to B) (kJ/mol) |
| --- | --- | --- | --- |
| OC(O)=C1COCN1 | O=C(O)C1COCN1 | -98.8 | -96.6 |
| OC(O)=C1COCOC1CNC1(C=Nc2ncsn2)CCCC1 | O=C(O)C1COCOC1CNC1(C=Nc2ncsn2)CCCC1 | -75.9 | -77.6 |
| OC(O)=C1CSCO1 | O=C(O)C1CSCO1 | -102.5 | -96.2 |
| OC(O)=C1NC1OCC(F)(F)F | O=C(O)C1NC1OCC(F)(F)F | -169.7 | -166.6 |
| OC(O)=C1NCCCO1 | O=C(O)C1NCCCO1 | -93.8 | -93.5 |
| OC(O)=C1NCCS1 | O=C(O)C1NCCS1 | -99.4 | -98.9 |
| OC(O)=C1OC(F)(Cl)CC1Cl | O=C(O)C1OC(F)(Cl)CC1Cl | -94.6 | -89.4 |